**Calculated tautomeric equilibria (gas phase, 298.15 K, from a machine-learned potential, ±1.5 kJ/mol)**

tautomer A: tautomer B, ΔH (A to B) (kJ/mol), ΔG (A to B) (kJ/mol)
C=C(O)CCC(=O)O: CC(=O)CCC(=O)O, -49.1, -53.3
C=C(O)CCC(=O)O: CC(O)=CCC(=O)O, -8.5, -9.0
C=C(O)CCC(=O)O: CC(O)=CC=C(O)O, 81.6, 79.3
C=C(O)CCC(=O)O: C=C(O)CC=C(O)O, 102.8, 102.4